Relaxed molecules, calculated positions (Å). Atoms in the order of the SMILES, hydrogens last

C1: at (-0.161, 1.572, 1.424)
S2: at (-1.467, 0.628, 0.630)
O3: at (-1.528, -0.694, 1.297)
C4: at (-0.538, 0.312, -0.898)
C5: at (-0.773, -1.042, -1.549)
C6: at (0.342, -0.863, -0.924)
N7: at (1.578, -1.432, -0.488)
O8: at (1.833, -2.562, -0.867)
O9: at (2.280, -0.729, 0.227)
H10: at (0.732, 0.952, 1.479)
H11: at (0.024, 2.477, 0.847)
H12: at (-0.518, 1.831, 2.417)
H13: at (-0.345, 1.200, -1.496)
H14: at (-1.461, -1.651, -2.101)

Bonds of each atom but hydrogen, with their lengths:
C1: S2 1.796, H10 1.089, H11 1.089, H12 1.087
S2: C1 1.796, O3 1.482, C4 1.816
O3: S2 1.482
C4: S2 1.816, C5 1.521, C6 1.468, H13 1.088
C5: C4 1.521, C6 1.291, H14 1.072
C6: C4 1.468, C5 1.291, N7 1.429
N7: C6 1.429, O8 1.219, O9 1.224
O8: N7 1.219
O9: N7 1.224

Double bonds: S2=O3, C5=C6, N7=O8

SMILES: C[S@](=O)[C@@H]1C=C1[N+](=O)[O-]

C1: at (-2.609, -0.517, -1.720)
C2: at (-1.432, -0.221, -0.913)
C3: at (-0.465, 0.032, -0.240)
C4: at (0.730, 0.319, 0.563)
N5: at (0.367, 0.427, 1.967)
C6: at (1.365, 1.560, 0.038)
N7: at (1.852, 2.543, -0.328)
C8: at (1.699, -0.857, 0.388)
Cl9: at (3.187, -0.613, 1.329)
H10: at (-2.318, -0.959, -2.671)
H11: at (-3.262, -1.216, -1.200)
H12: at (-3.170, 0.393, -1.922)
H13: at (-0.323, 1.156, 2.090)
H14: at (1.187, 0.673, 2.510)
H15: at (1.211, -1.752, 0.759)
H16: at (1.980, -0.968, -0.654)

Bonds of each atom but hydrogen, with their lengths:
C1: C2 1.457, H10 1.088, H11 1.089, H12 1.088
C2: C1 1.457, C3 1.205
C3: C2 1.205, C4 1.468
C4: C3 1.468, N5 1.454, C6 1.490, C8 1.534
N5: C4 1.454, H13 1.011, H14 1.014
C6: C4 1.490, N7 1.156
N7: C6 1.156
C8: C4 1.534, Cl9 1.777, H15 1.085, H16 1.085
Cl9: C8 1.777

Triple bonds: C2#C3, C6#N7

SMILES: CC#C[C@](N)(C#N)CCl

C1: at (1.030, -2.796, -0.313)
C2: at (0.941, -1.829, 0.402)
C3: at (0.796, -0.648, 1.251)
C4: at (-0.508, 0.115, 0.973)
C5: at (-0.575, 0.640, -0.426)
C6: at (-0.681, 1.938, -0.714)
S7: at (-0.750, 2.671, -2.306)
H8: at (1.121, -3.650, -0.936)
H9: at (1.646, 0.016, 1.088)
H10: at (0.823, -0.957, 2.296)
H11: at (-1.347, -0.561, 1.158)
H12: at (-0.590, 0.940, 1.681)
H13: at (-0.514, -0.089, -1.227)
H14: at (-0.740, 2.677, 0.076)
H15: at (-0.653, 1.535, -3.004)

Bonds of each atom but hydrogen, with their lengths:
C1: C2 1.206, H8 1.061
C2: C1 1.206, C3 1.462
C3: C2 1.462, C4 1.536, H9 1.091, H10 1.090
C4: C3 1.536, C5 1.496, H11 1.093, H12 1.090
C5: C4 1.496, C6 1.334, H13 1.085
C6: C5 1.334, S7 1.754, H14 1.083
S7: C6 1.754, H15 1.337

Double bond: C5=C6
Triple bond: C1#C2

SMILES: C#CCC/C=C/S

F1: at (3.132, 1.982, 0.009)
C2: at (2.452, 2.915, 0.768)
C3: at (1.049, 2.487, 1.022)
C4: at (0.515, 1.345, 0.571)
C5: at (-0.858, 0.971, 0.842)
C6: at (-1.472, -0.158, 0.428)
C7: at (-0.865, -1.205, -0.368)
C8: at (-1.522, -2.305, -0.753)
C9: at (-0.872, -3.359, -1.569)
F10: at (-1.546, -3.537, -2.740)
F11: at (-0.915, -4.556, -0.921)
H12: at (2.996, 3.040, 1.706)
H13: at (2.478, 3.864, 0.229)
H14: at (0.453, 3.172, 1.615)
H15: at (1.139, 0.685, -0.017)
H16: at (-1.435, 1.673, 1.434)
H17: at (-2.508, -0.309, 0.705)
H18: at (0.171, -1.091, -0.665)
H19: at (-2.559, -2.476, -0.489)
H20: at (0.168, -3.140, -1.807)

Bonds of each atom but hydrogen, with their lengths:
F1: C2 1.382
C2: F1 1.382, C3 1.489, H12 1.092, H13 1.092
C3: C2 1.489, C4 1.339, H14 1.084
C4: C3 1.339, C5 1.449, H15 1.082
C5: C4 1.449, C6 1.350, H16 1.085
C6: C5 1.350, C7 1.449, H17 1.083
C7: C6 1.449, C8 1.338, H18 1.084
C8: C7 1.338, C9 1.483, H19 1.084
C9: C8 1.483, F10 1.363, F11 1.362, H20 1.089
F10: C9 1.363
F11: C9 1.362

Double bonds: C3=C4, C5=C6, C7=C8

SMILES: FC/C=C/C=C\C=C\C(F)F

C1: at (-1.809, 2.957, 0.562)
C2: at (-1.256, 1.887, -0.026)
C3: at (-0.786, 0.756, 0.750)
C4: at (-0.179, -0.344, 0.258)
C5: at (0.245, -1.467, 1.131)
C6: at (0.060, -1.356, 2.624)
O7: at (0.715, -2.475, 0.633)
C8: at (0.082, -0.494, -1.216)
O9: at (-0.823, -0.457, -2.020)
C10: at (1.535, -0.593, -1.651)
N11: at (1.743, -0.849, -3.058)
H12: at (-1.926, 3.006, 1.637)
H13: at (-2.157, 3.799, -0.016)
H14: at (-1.162, 1.843, -1.102)
H15: at (-0.931, 0.832, 1.822)
H16: at (0.444, -2.261, 3.082)
H17: at (-0.995, -1.245, 2.871)
H18: at (0.590, -0.490, 3.018)
H19: at (1.999, 0.360, -1.373)
H20: at (2.023, -1.359, -1.053)
H21: at (1.462, -1.797, -3.271)
H22: at (1.128, -0.256, -3.601)

Bonds of each atom but hydrogen, with their lengths:
C1: C2 1.340, H12 1.082, H13 1.079
C2: C1 1.340, C3 1.450, H14 1.081
C3: C2 1.450, C4 1.349, H15 1.084
C4: C3 1.349, C5 1.484, C8 1.504
C5: C4 1.484, C6 1.509, O7 1.219
C6: C5 1.509, H16 1.085, H17 1.089, H18 1.089
O7: C5 1.219
C8: C4 1.504, O9 1.211, C10 1.520
O9: C8 1.211
C10: C8 1.520, N11 1.445, H19 1.096, H20 1.087
N11: C10 1.445, H21 1.011, H22 1.012

Double bonds: C1=C2, C3=C4, C5=O7, C8=O9

SMILES: C=C/C=C(/C(C)=O)C(=O)CN

N1: at (0.107, -1.887, 0.219)
C2: at (0.872, -0.974, -0.617)
C3: at (0.797, 0.505, -0.217)
C4: at (-0.589, 1.045, -0.348)
C5: at (-1.400, 1.336, 0.659)
F6: at (-1.016, 1.196, 1.942)
H7: at (-0.862, -1.595, 0.251)
H8: at (0.444, -1.848, 1.173)
H9: at (0.525, -1.087, -1.646)
H10: at (1.915, -1.293, -0.602)
H11: at (1.145, 0.619, 0.810)
H12: at (1.470, 1.080, -0.858)
H13: at (-1.000, 1.188, -1.340)
H14: at (-2.407, 1.713, 0.573)

Bonds of each atom but hydrogen, with their lengths:
N1: C2 1.455, H7 1.013, H8 1.013
C2: N1 1.455, C3 1.534, H9 1.092, H10 1.091
C3: C2 1.534, C4 1.493, H11 1.090, H12 1.093
C4: C3 1.493, C5 1.325, H13 1.083
C5: C4 1.325, F6 1.347, H14 1.079
F6: C5 1.347

Double bond: C4=C5

SMILES: NCC/C=C\F

C1: at (1.181, -2.819, -2.501)
C2: at (0.326, -2.274, -1.384)
O3: at (-0.615, -2.899, -0.926)
N4: at (0.691, -1.050, -0.918)
C5: at (-0.048, -0.360, 0.127)
C6: at (-0.356, 1.061, -0.261)
C7: at (-1.676, 1.474, -0.438)
C8: at (-1.968, 2.787, -0.792)
C9: at (-0.938, 3.703, -0.977)
C10: at (0.383, 3.301, -0.801)
C11: at (0.670, 1.991, -0.439)
P12: at (0.921, -0.426, 1.724)
C13: at (0.703, -2.207, 2.105)
C14: at (-0.353, 0.284, 2.840)
H15: at (1.646, -3.743, -2.162)
H16: at (0.536, -3.062, -3.342)
H17: at (1.954, -2.127, -2.828)
H18: at (1.455, -0.569, -1.359)
H19: at (-0.975, -0.922, 0.254)
H20: at (-2.477, 0.759, -0.304)
H21: at (-2.996, 3.092, -0.927)
H22: at (-1.161, 4.723, -1.255)
H23: at (1.187, 4.011, -0.937)
H24: at (1.699, 1.693, -0.276)
H25: at (1.104, -2.405, 3.099)
H26: at (1.262, -2.806, 1.388)
H27: at (-0.344, -2.508, 2.067)
H28: at (-0.031, 0.151, 3.871)
H29: at (-0.457, 1.352, 2.650)
H30: at (-1.323, -0.200, 2.708)

Bonds of each atom but hydrogen, with their lengths:
C1: C2 1.509, H15 1.089, H16 1.087, H17 1.088
C2: C1 1.509, O3 1.219, N4 1.360
O3: C2 1.219
N4: C2 1.360, C5 1.454, H18 1.005
C5: N4 1.454, C6 1.505, P12 1.869, H19 1.091
C6: C5 1.505, C7 1.394, C11 1.396
C7: C6 1.394, C8 1.391, H20 1.082
C8: C7 1.391, C9 1.391, H21 1.081
C9: C8 1.391, C10 1.392, H22 1.080
C10: C9 1.392, C11 1.389, H23 1.081
C11: C6 1.396, C10 1.389, H24 1.084
P12: C5 1.869, C13 1.834, C14 1.836
C13: P12 1.834, H25 1.090, H26 1.089, H27 1.090
C14: P12 1.836, H28 1.088, H29 1.090, H30 1.092

Double bond: C2=O3
Aromatic bonds: C6:C7, C6:C11, C7:C8, C8:C9, C9:C10, C10:C11

SMILES: CC(=O)N[C@H](c1ccccc1)P(C)C

C1: at (-1.394, 0.216, 2.367)
C2: at (-0.807, -0.073, 1.062)
C3: at (-0.336, -0.329, -0.018)
C4: at (0.274, -0.599, -1.318)
C5: at (1.434, 0.347, -1.566)
F6: at (1.992, 0.067, -2.804)
H7: at (-1.659, -0.706, 2.881)
H8: at (-0.693, 0.763, 2.993)
H9: at (-2.295, 0.817, 2.261)
H10: at (0.637, -1.625, -1.359)
H11: at (-0.459, -0.478, -2.115)
H12: at (2.209, 0.221, -0.811)
H13: at (1.100, 1.382, -1.573)

Bonds of each atom but hydrogen, with their lengths:
C1: C2 1.460, H7 1.088, H8 1.087, H9 1.088
C2: C1 1.460, C3 1.206
C3: C2 1.206, C4 1.461
C4: C3 1.461, C5 1.517, H10 1.089, H11 1.090
C5: C4 1.517, F6 1.387, H12 1.089, H13 1.088
F6: C5 1.387

Triple bond: C2#C3

SMILES: CC#CCCF